## Calculated deprotonation enthalpies (isolated molecules, 298.15 K, machine-learned potential, ±1.9 kJ/mol)

### C#CCCCCC=C

ion formed,atom,deprotonation enthalpy (kJ/mol)
[C-]#CCCCCC=C,C,1584.0

### C#CCCCCCO

ion formed,atom,deprotonation enthalpy (kJ/mol)
C#CCCCCC[O-],O,1553.4
[C-]#CCCCCCO,C,1578.2

### C#CCCCCc1ccccc1

ion formed,atom,deprotonation enthalpy (kJ/mol)
[C-]#CCCCCc1ccccc1,C,1572.1

### C#CCCCCl

ion formed,atom,deprotonation enthalpy (kJ/mol)
[C-]#CCCCCl,C,1569.7

### C#CCCCF

ion formed,atom,deprotonation enthalpy (kJ/mol)
[C-]#CCCCF,C,1575.6

### C#CCCCN(C)C

ion formed,atom,deprotonation enthalpy (kJ/mol)
[C-]#CCCCN(C)C,C,1591.6